## Computed geometry and vibrations (isolated molecules, Å, at the energy minimum)

### C/C(=N/[C@H]1CCN[C@@H]1S(C)(=O)=O)SCOc1nnon1, C9H15N5O4S2

35
C9H15N5O4S2
O -0.56 3.37 -0.77
H 2.01 2.54 -1.28
C -1.00 -0.56 -1.12
C -2.54 0.11 -2.90
C 2.28 0.48 2.61
H -0.63 -1.64 3.07
H -2.47 -1.89 -2.02
C -1.37 0.93 -1.11
H -3.54 0.17 -2.46
H -1.10 -1.51 -3.07
N 2.11 1.60 3.24
N -1.69 1.23 -2.49
H 1.01 1.78 -2.56
H 1.76 0.77 -1.25
H -2.14 2.13 -2.57
H -2.18 1.09 -0.39
H 3.00 -1.93 1.99
O 1.71 -0.65 3.00
C -1.02 -2.23 2.23
O 2.85 2.48 2.52
N 3.45 1.82 1.48
H 1.55 -2.62 2.76
C 1.32 1.73 -1.51
H -2.11 -2.19 2.26
H 0.07 -0.67 -1.31
O 0.21 1.64 0.84
H -2.64 0.08 -3.98
N -1.42 -1.17 0.12
S 1.19 -1.72 0.55
C 1.94 -1.79 2.18
C -1.79 -1.10 -2.34
H -0.69 -3.26 2.35
S -0.10 2.03 -0.50
N 3.12 0.61 1.53
C -0.57 -1.65 0.93

Frequencies (harmonic, cm-1): 32, 38, 45, 52, 75, 85, 94, 113, 130, 153, 157, 167, 200, 226, 251, 274, 290, 300, 313, 330, 373, 383, 392, 446, 464, 485, 531, 552, 570, 584, 640, 650, 652, 682, 734, 749, 749, 792, 820, 883, 914, 939, 943, 952, 972, 974, 980, 1004, 1022, 1035, 1052, 1060, 1079, 1108, 1123, 1126, 1151, 1161, 1175, 1214, 1236, 1267, 1278, 1296, 1328, 1330, 1338, 1350, 1357, 1362, 1371, 1395, 1406, 1439, 1455, 1458, 1468, 1486, 1493, 1493, 1500, 1530, 1629, 1690, 2980, 2996, 3046, 3053, 3059, 3081, 3087, 3109, 3120, 3138, 3158, 3163, 3175, 3177, 3545
Zero-point energy: 7.270 eV
Entropy at 298.15 K (vibrations below 60 cm^-1 counted as 60): 608.3 J/(mol K)
Rotational constants (GHz): 0.434, 0.260, 0.188

### C/C(=N\[C@H]1CCN[C@H]1S(C)(=O)=O)SCOc1nnon1, C9H15N5O4S2

35
C9H15N5O4S2
H -2.50 -0.58 2.82
O 3.04 1.90 -0.73
N 3.05 -0.19 -1.19
H 2.85 -0.90 2.94
C -0.64 -0.93 1.85
O -2.28 -2.05 -0.90
N -0.21 1.09 -1.75
H 0.99 -1.41 -2.02
S -1.35 -1.36 -1.75
O 2.50 -1.01 0.92
N 3.23 0.94 -1.70
H -1.94 -2.25 2.93
H -2.60 -1.65 1.40
C 0.27 -2.01 -1.48
N -0.31 -0.08 0.97
O -1.56 -1.33 -3.17
H -0.18 2.33 1.03
H -2.31 0.68 -1.64
H -1.77 2.81 0.45
H 0.63 2.92 -1.12
C -0.34 2.43 -1.15
C -2.01 -1.38 2.27
H 0.22 -3.02 -1.89
C 2.73 0.02 0.14
C -0.92 2.16 0.25
C -1.34 0.67 0.27
H 1.72 0.34 2.29
H 0.49 -2.04 -0.42
C 2.04 -0.70 2.24
H -1.03 3.06 -1.73
H -0.22 1.12 -2.76
S 0.68 -1.75 2.73
N 2.73 1.28 0.45
H -2.33 0.53 0.68
C -1.34 0.35 -1.23

Frequencies (harmonic, cm-1): 20, 47, 54, 70, 78, 85, 104, 108, 120, 136, 151, 168, 184, 201, 226, 247, 267, 294, 298, 332, 357, 381, 406, 412, 470, 484, 498, 528, 553, 636, 651, 682, 716, 737, 756, 764, 770, 794, 820, 859, 911, 921, 924, 939, 950, 965, 973, 997, 1012, 1017, 1042, 1052, 1070, 1082, 1106, 1113, 1156, 1172, 1176, 1227, 1261, 1271, 1284, 1290, 1323, 1327, 1329, 1354, 1360, 1372, 1378, 1390, 1406, 1444, 1446, 1453, 1468, 1483, 1491, 1498, 1505, 1535, 1631, 1690, 2944, 3006, 3045, 3070, 3073, 3084, 3088, 3112, 3125, 3136, 3148, 3165, 3173, 3202, 3533
Zero-point energy: 7.263 eV
Entropy at 298.15 K (vibrations below 60 cm^-1 counted as 60): 611.7 J/(mol K)
Rotational constants (GHz): 0.354, 0.303, 0.229

### C/C(=N\[C@H]1CCN[C@@H]1S(C)(=O)=O)SCOc1nnon1, C9H15N5O4S2

35
C9H15N5O4S2
H 3.34 -1.43 1.61
H -2.91 1.12 3.43
S 1.90 -1.96 -0.17
C -1.58 2.66 1.11
O -0.37 3.80 -0.16
C 1.20 -0.30 -0.15
C -0.13 0.65 -1.93
H 1.13 -0.01 0.90
H 1.69 -0.08 -2.86
N 2.03 0.61 -0.92
S -3.26 -0.48 1.76
H -1.39 0.73 2.57
O 1.06 -2.76 0.68
H -2.44 -2.18 -1.21
C -0.21 -0.39 -0.81
N 0.44 3.19 0.77
H -1.53 -2.91 0.12
H 2.04 1.51 -0.45
H -0.73 0.37 -2.79
H 1.66 1.68 -2.69
C 3.48 -1.76 0.59
N -1.67 3.44 0.07
C -2.12 -0.90 0.48
O 2.10 -2.36 -1.53
C -2.44 0.94 2.46
H 3.94 -2.74 0.57
C 1.37 0.74 -2.23
H 4.05 -1.04 0.01
O -2.64 2.14 1.70
N -1.21 -0.06 0.19
H -0.50 1.60 -1.55
H -0.35 -1.39 -1.24
C -2.36 -2.25 -0.13
N -0.28 2.51 1.54
H -3.28 -2.69 0.26

Frequencies (harmonic, cm-1): 25, 36, 51, 56, 70, 76, 89, 103, 141, 153, 159, 173, 190, 228, 240, 252, 267, 280, 326, 338, 365, 392, 399, 422, 470, 508, 512, 540, 545, 605, 642, 683, 700, 708, 748, 756, 765, 770, 792, 852, 908, 924, 931, 942, 952, 968, 975, 986, 990, 1000, 1036, 1046, 1053, 1110, 1112, 1127, 1137, 1170, 1179, 1193, 1227, 1247, 1281, 1305, 1332, 1342, 1343, 1354, 1356, 1358, 1375, 1392, 1408, 1455, 1456, 1467, 1475, 1490, 1492, 1496, 1498, 1514, 1631, 1689, 3043, 3060, 3063, 3071, 3074, 3095, 3100, 3123, 3123, 3137, 3139, 3169, 3176, 3183, 3528
Zero-point energy: 7.268 eV
Entropy at 298.15 K (vibrations below 60 cm^-1 counted as 60): 612.6 J/(mol K)
Rotational constants (GHz): 0.412, 0.241, 0.184